Reaction thermochemistry, calculated (gas phase, 298.15 K, from a machine-learned potential, ±2 kJ/mol):

reaction	reaction enthalpy (kJ/mol)	Gibbs energy of reaction (kJ/mol)
CC(N)CC(F)(F)F + C = CCC(F)(F)F + CCN	21	11
CC(N)CC(F)(F)F + ClCl = NC(CCl)CC(F)(F)F + Cl	-118	-115